## Reaction enthalpies from bond strengths, calculated (gas phase, 298.15 K, bond dissociation enthalpies in kcal/mol, from a machine-learned potential, ±0.6 kcal/mol)

Nc1cnc(Cc2ccccc2)nc1 + F -> FCc1ccccc1 + Nc1cncnc1
Broken: C-C in Nc1cnc(Cc2ccccc2)nc1 90.5, F-H in F 136.3
Formed: C-F in FCc1ccccc1 98.9, C-H in Nc1cncnc1 110.0
ΔH = 226.8 - 208.9 = 17.9 kcal/mol

Cc1ccc2ccc(C#N)nc2c1 + F -> N#Cc1ccc2ccc(F)cc2n1 + C
Broken: C-C in Cc1ccc2ccc(C#N)nc2c1 104.4, F-H in F 136.3
Formed: C-F in N#Cc1ccc2ccc(F)cc2n1 126.3, C-H in C 104.7
ΔH = 240.7 - 231.0 = 9.7 kcal/mol

CCc1cc2cccc(O)c2[nH]1 + [H][H] -> O + CCc1cc2ccccc2[nH]1
Broken: O-C in CCc1cc2cccc(O)c2[nH]1 111.8, H-H in [H][H] 104.1
Formed: O-H in O 118.6, C-H in CCc1cc2ccccc2[nH]1 113.1
ΔH = 215.9 - 231.7 = -15.8 kcal/mol